## Enthalpies of isomers, calculated (isolated molecules, 298.15 K)

### C6H9ClO (±0.016 eV)

| isomer | enthalpy above the lowest of these (eV) |
| --- | --- |
| O=C1CCC[C@@H]1CCl | 0.073 |
| O=C1CCCC[C@@H]1Cl | 0.000 |

### C13H11N9O2 (±0.015 eV)

| isomer | enthalpy above the lowest of these (eV) |
| --- | --- |
| O=C(Nc1cn[nH]c1)c1cc(NO)ccc1/N=N\c1ncncn1 | 0.463 |
| O=C(Nc1cn[nH]c1)c1cc(NO)ccc1/N=N/c1ncncn1 | 0.000 |

### C13H27N3O2S (±0.04 eV)

| isomer | enthalpy above the lowest of these (eV) |
| --- | --- |
| CCO[C@@H](N)[C@@H]1SCNCC[C@]2(NO)CCCC[C@H]12 | 2.522 |
| N[C@@H]1CCC[C@@H](C[C@@H]2[C@H](S(N)(=O)=O)CCC[C@@H]2N)C1 | 0.000 |